Conformers, calculated (isolated molecules, atoms numbered as in the SMILES, hydrogens last, ±0.1 kcal/mol)

NC(=O)[C@@H]1CCC[C@H](S(=O)(=O)Nc2cccnn2)SC1:

conformer  shape                                                                                             ΔE (kcal/mol)
1          H21-N1-C2-O3 -178°; N1-C2-C4-C5 -114°; C7-C8-S9-O10 62°; C8-S9-N12-C13 -64°; S9-N12-C13-C14 -54°  0.00
2          H21-N1-C2-O3 -174°; N1-C2-C4-C5 -133°; C7-C8-S9-O10 173°; C8-S9-N12-C13 73°; S9-N12-C13-C14 53°   0.45
3          H21-N1-C2-O3 -178°; N1-C2-C4-C5 99°; C7-C8-S9-O10 -59°; C8-S9-N12-C13 59°; S9-N12-C13-C14 53°     1.90
4          H21-N1-C2-O3 -5°; N1-C2-C4-C5 -107°; C7-C8-S9-O10 63°; C8-S9-N12-C13 -63°; S9-N12-C13-C14 -169°   2.53
5          H21-N1-C2-O3 7°; N1-C2-C4-C5 75°; C7-C8-S9-O10 53°; C8-S9-N12-C13 71°; S9-N12-C13-C14 48°         2.63

ON[C@@H]1CCCSCC1:

conformer  shape                                  ΔE (kcal/mol)
1          H10-O1-N2-C3 129°; O1-N2-C3-C4 -76°    0.00
2          H10-O1-N2-C3 -125°; O1-N2-C3-C4 70°    0.60
3          H10-O1-N2-C3 127°; O1-N2-C3-C4 51°     0.67
4          H10-O1-N2-C3 -127°; O1-N2-C3-C4 -161°  0.86
5          H10-O1-N2-C3 125°; O1-N2-C3-C4 177°    1.10

CC[Si](C)(C)S[C@@H]1CCCCC[C@@H]2N[C@@H]21:

conformer  shape                                                     ΔE (kcal/mol)
1          C1-C2-Si3-C4 -179°; C2-Si3-S6-C7 177°; Si3-S6-C7-C8 -96°  0.00
2          C1-C2-Si3-C4 62°; C2-Si3-S6-C7 175°; Si3-S6-C7-C8 -95°    0.19
3          C1-C2-Si3-C4 178°; C2-Si3-S6-C7 -158°; Si3-S6-C7-C8 65°   0.35
4          C1-C2-Si3-C4 160°; C2-Si3-S6-C7 28°; Si3-S6-C7-C8 -154°   1.12
5          C1-C2-Si3-C4 179°; C2-Si3-S6-C7 116°; Si3-S6-C7-C8 -82°   1.20

CC[Si](C)(C)S[C@@H]1CCCCC[C@@H]2N[C@H]21:

conformer  shape                                                     ΔE (kcal/mol)
1          C1-C2-Si3-C4 -57°; C2-Si3-S6-C7 38°; Si3-S6-C7-C8 -163°   0.00
2          C1-C2-Si3-C4 174°; C2-Si3-S6-C7 154°; Si3-S6-C7-C8 -163°  0.23
3          C1-C2-Si3-C4 58°; C2-Si3-S6-C7 -89°; Si3-S6-C7-C8 -164°   0.49
4          C1-C2-Si3-C4 -67°; C2-Si3-S6-C7 70°; Si3-S6-C7-C8 86°     2.57
5          C1-C2-Si3-C4 -53°; C2-Si3-S6-C7 -157°; Si3-S6-C7-C8 -82°  2.68